# Computed reaction energies (isolated molecules, 298.15 K, ±1.8 to 4 kJ/mol)

reaction: type; ΔH (kJ/mol); Gibbs energy of reaction (kJ/mol)
O=[N+]([O-])c1cocc1CO + O[N+](=O)[O-] ⇌ O=[N+]([O-])c1coc([N+](=O)[O-])c1CO + O: nitration of the aromatic ring with nitric acid; -87; -82
O=[N+]([O-])c1cocc1CO + ClCl ⇌ O=[N+]([O-])c1c(CO)coc1Cl + Cl: chlorination of the aromatic ring; -100; -98
O=[N+]([O-])c1cocc1CO + C ⇌ CO + Cc1cocc1[N+](=O)[O-]: exchange of groups with methane; 22; 11
O=[N+]([O-])c1cocc1CO + ClCl ⇌ O=[N+]([O-])c1cocc1C(O)Cl + Cl: chlorination of a saturated carbon; -130; -127
Cc1ccc(CC(=O)N(C)CN)cc1 + O[N+](=O)[O-] ⇌ Cc1ccc(CC(=O)N(C)CN)cc1[N+](=O)[O-] + O: nitration of the aromatic ring with nitric acid; -117; -108
Cc1ccc(CC(=O)N(C)CN)cc1 + ClCl ⇌ Cc1ccc(CC(=O)N(C)CN)c(Cl)c1 + Cl: chlorination of the aromatic ring; -118; -116
Cc1ccc(CC(=O)N(C)CN)cc1 + C ⇌ CCc1ccc(C)cc1 + CN(C=O)CN: exchange of groups with methane; 33; 20
Cc1ccc(CC(=O)N(C)CN)cc1 + C ⇌ CC(=O)N(C)CN + Cc1ccc(C)cc1: exchange of groups with methane; 16; 1
BrC1CCCS1 + ClCl ⇌ ClC1CCC(Br)S1 + Cl: chlorination of a saturated carbon; -123; -120
BrC1CCCS1 ⇌ C1=CSCC1 + Br: loss of hydrogen bromide; 64; 19
BrC1CCCS1 + N ⇌ NC1CCCS1 + Br: exchange of bromine for amino; 12; 14
BrC1CCCS1 + OO ⇌ O=S1CCCC1Br + O: oxidation of the sulfur atom with hydrogen peroxide; -211; -206
O=C(O)c1cc2c(s1)CCC2 + ClCl ⇌ O=C(O)c1cc2c(s1)CCC2Cl + Cl: chlorination of a saturated carbon; -128; -126
O=C(O)c1cc2c(s1)CCC2 + O[N+](=O)[O-] ⇌ O=C(O)c1sc2c(c1[N+](=O)[O-])CCC2 + O: nitration of the aromatic ring with nitric acid; -101; -92
O=C(O)c1cc2c(s1)CCC2 + ClCl ⇌ O=C(O)c1cc2c(s1)C(Cl)CC2 + Cl: chlorination of a saturated carbon; -125; -123
O=C(O)c1cc2c(s1)CCC2 + C ⇌ Cc1cc2c(s1)CCC2 + O=CO: exchange of groups with methane; 44; 34
COc1cccc(NC(=O)CS(C)(=O)=O)c1 + ClCl ⇌ COc1cc(Cl)cc(NC(=O)CS(C)(=O)=O)c1 + Cl: chlorination of the aromatic ring; -121; -119
COc1cccc(NC(=O)CS(C)(=O)=O)c1 + ClCl ⇌ CS(=O)(=O)CC(=O)Nc1cccc(OCCl)c1 + Cl: chlorination of a saturated carbon; -125; -122
COc1cccc(NC(=O)CS(C)(=O)=O)c1 + O ⇌ COc1cccc(N)c1 + CS(=O)(=O)CC(=O)O: hydrolysis of the C(=O)-N bond; 29; 18
COc1cccc(NC(=O)CS(C)(=O)=O)c1 + O[N+](=O)[O-] ⇌ COc1cc(NC(=O)CS(C)(=O)=O)cc([N+](=O)[O-])c1 + O: nitration of the aromatic ring with nitric acid; -124; -118
C[Si](C)(C)C1C=CNC=C1 + [H][H] ⇌ C[Si](C)(C)C1C=CNCC1: hydrogenation of the C=C bond; -92; -56
C[Si](C)(C)C1C=CNC=C1 + O ⇌ C[Si](C)(C)C1C=CNCC1O: addition of water to the C=C bond; -27; 22
C[Si](C)(C)C1C=CNC=C1 + Cl ⇌ C[Si](C)(C)C1C=CNC(Cl)C1: addition of hydrogen chloride to the C=C bond; -57; -12
C[Si](C)(C)C1C=CNC=C1 + ClCl ⇌ C[Si](C)(C)C1(Cl)C=CNC=C1 + Cl: chlorination of a saturated carbon; -149; -148
CC(=O)Nc1ccc(N)o1 + ClCl ⇌ CC(=O)Nc1cc(Cl)c(N)o1 + Cl: chlorination of the aromatic ring; -111; -110
CC(=O)Nc1ccc(N)o1 + O ⇌ CC(=O)O + Nc1ccc(N)o1: hydrolysis of the C(=O)-N bond; 13; 8
CC(=O)Nc1ccc(N)o1 + ClCl ⇌ CC(=O)Nc1oc(N)cc1Cl + Cl: chlorination of the aromatic ring; -112; -110
CC(=O)Nc1ccc(N)o1 + C ⇌ CC + Nc1ccc(NC=O)o1: exchange of groups with methane; 38; 36
COC(=O)C(C)(C)CS + C ⇌ CC + COC(=O)C(C)CS: exchange of groups with methane; 18; 12
COC(=O)C(C)(C)CS + ClCl ⇌ COC(=O)C(C)(C)C(S)Cl + Cl: chlorination of a saturated carbon; -113; -111
COC(=O)C(C)(C)CS + C ⇌ CCS + COC(=O)C(C)C: exchange of groups with methane; 22; 8
COC(=O)C(C)(C)CS + ClCl ⇌ COC(=O)C(C)(CS)CCl + Cl: chlorination of a saturated carbon; -117; -116
CC1CC(S(C)(=O)=O)CCC1C(C)(C)C + C ⇌ CC + CC(C)C1CCC(S(C)(=O)=O)CC1C: exchange of groups with methane; 4; -4
CC1CC(S(C)(=O)=O)CCC1C(C)(C)C + ClCl ⇌ CC1CC(Cl)(S(C)(=O)=O)CCC1C(C)(C)C + Cl: chlorination of a saturated carbon; -119; -114
CC1CC(S(C)(=O)=O)CCC1C(C)(C)C + C ⇌ CC(C)C + CC1CCC(S(C)(=O)=O)CC1C: exchange of groups with methane; 1; -10
CC1CC(S(C)(=O)=O)CCC1C(C)(C)C + ClCl ⇌ CC(C)(C)C1CCC(S(C)(=O)=O)CC1(C)Cl + Cl: chlorination of a saturated carbon; -124; -119
NC1CC1C=CCF + C=CC=C ⇌ NC1CC1C1CC=CCC1CF: Diels-Alder reaction with 1,3-butadiene; -165; -100
NC1CC1C=CCF + ClCl ⇌ NC1C(Cl)C1C=CCF + Cl: chlorination of a saturated carbon; -117; -115
NC1CC1C=CCF + [H][H] ⇌ NC1CC1CCCF: hydrogenation of the C=C bond; -119; -83
NC1CC1C=CCF + Cl ⇌ NC1CC1C(Cl)CCF: addition of hydrogen chloride to the C=C bond; -67; -21
CC1(c2ccc(F)cc2)OCCO1 + ClCl ⇌ CC1(c2ccc(F)c(Cl)c2)OCCO1 + Cl: chlorination of the aromatic ring; -112; -110
CC1(c2ccc(F)cc2)OCCO1 + ClCl ⇌ CC1(c2ccc(F)cc2Cl)OCCO1 + Cl: chlorination of the aromatic ring; -109; -105
CC1(c2ccc(F)cc2)OCCO1 + O[N+](=O)[O-] ⇌ CC1(c2ccc(F)cc2[N+](=O)[O-])OCCO1 + O: nitration of the aromatic ring with nitric acid; -103; -97
CC1(c2ccc(F)cc2)OCCO1 + O[N+](=O)[O-] ⇌ CC1(c2ccc(F)c([N+](=O)[O-])c2)OCCO1 + O: nitration of the aromatic ring with nitric acid; -98; -92
NCC1CN(O)CCO1 + ClCl ⇌ NCC1CN(O)CC(Cl)O1 + Cl: chlorination of a saturated carbon; -132; -130
NCC1CN(O)CCO1 + ClCl ⇌ NC(Cl)C1CN(O)CCO1 + Cl: chlorination of a saturated carbon; -142; -139
NCC1CN(O)CCO1 + C ⇌ CC1CN(O)CCO1 + CN: exchange of groups with methane; 20; 11